Acidities (calculated, gas phase, 298.15 K, from a machine-learned potential, ±0.5 kcal/mol)

CC(=O)C=CC1CO1:

| ion formed | atom | deprotonation enthalpy (kcal/mol) |
| --- | --- | --- |
| [CH2-]C(=O)C=CC1CO1 | C | 359.9 |

O=C(CCO)OCC1CC1:

| ion formed | atom | deprotonation enthalpy (kcal/mol) |
| --- | --- | --- |
| O=C([CH-]CO)OCC1CC1 | C | 363.7 |
| O=C(CC[O-])OCC1CC1 | O | 372.4 |

O=C(CCc1ccccc1)NCc1ccccc1:

| ion formed | atom | deprotonation enthalpy (kcal/mol) |
| --- | --- | --- |
| O=C(CCc1ccccc1)[N-]Cc1ccccc1 | N | 352.9 |
| O=C([CH-]Cc1ccccc1)NCc1ccccc1 | C | 368.6 |